# Geometry and vibrations of CCC[C@H](O)[C@@H](O)C(=O)O, C6H12O4 (computed, gas phase, Å, at the energy minimum)

Vibrational wavenumbers, cm⁻¹: 66, 79, 84, 126, 150, 234, 253, 272, 299, 324, 343, 410, 476, 487, 520, 564, 644, 748, 765, 776, 844, 876, 935, 970, 1034, 1070, 1112, 1133, 1143, 1171, 1238, 1260, 1273, 1286, 1311, 1340, 1355, 1390, 1403, 1421, 1428, 1445, 1481, 1487, 1498, 1509, 1515, 1828, 3007, 3008, 3029, 3041, 3042, 3054, 3094, 3116, 3124, 3572, 3711, 3847
Zero-point energy: 5.084 eV
Entropy at 298.15 K (vibrations below 60 cm^-1 counted as 60): 433.3 J/(mol K)
Rotational constants (GHz): 1.889, 0.773, 0.740

22
CCC[C@H](O)[C@@H](O)C(=O)O
H 1.770 -0.202 2.839
H 1.322 0.375 0.403
H -1.553 -1.058 -1.790
H 0.345 -1.069 0.165
C 0.777 -0.649 2.877
H -1.165 -0.372 2.023
H -0.792 1.230 -2.550
H 1.780 0.867 -2.478
O -0.880 -1.492 -2.346
H 0.422 -0.594 3.905
O -1.895 0.254 -0.572
C 0.308 -0.022 0.478
C -0.034 0.749 -1.921
H -2.236 0.135 0.317
C -0.557 0.766 -0.486
H -0.591 1.814 -0.174
H 0.875 -1.700 2.609
H -0.256 1.118 2.210
O 1.190 -0.995 -2.986
O 1.178 1.442 -1.985
C 0.157 -0.666 -2.462
C -0.167 0.068 1.923